Calculated conformers of O=C(NC[C@@H]1CCOC[C@@H]2CC[C@@H]2O1)O[C@@H]1CC[C@@H]2CCCC[C@H]21 (isolated molecules, atoms numbered as in the SMILES, hydrogens last, from a machine-learned potential, ±0.004 eV)

conformer,shape,ΔE (eV)
1,O1-C2-N3-C4 13°; C2-N3-C4-C5 79°; N3-C4-C5-C6 -179°; O1-C2-O15-C16 5°; C2-O15-C16-C17 -152°; C18 on C19 equatorial; C16 on C24 equatorial,0.000
2,O1-C2-N3-C4 13°; C2-N3-C4-C5 97°; N3-C4-C5-C6 180°; O1-C2-O15-C16 6°; C2-O15-C16-C17 -151°; C18 on C19 equatorial; C16 on C24 equatorial,0.019
3,O1-C2-N3-C4 -2°; C2-N3-C4-C5 96°; N3-C4-C5-C6 -63°; O1-C2-O15-C16 1°; C2-O15-C16-C17 -152°; C18 on C19 equatorial; C16 on C24 equatorial,0.043
4,O1-C2-N3-C4 9°; C2-N3-C4-C5 95°; N3-C4-C5-C6 -63°; O1-C2-O15-C16 0°; C2-O15-C16-C17 -73°; C18 on C19 equatorial; C16 on C24 equatorial,0.065
5,O1-C2-N3-C4 -1°; C2-N3-C4-C5 -75°; N3-C4-C5-C6 -62°; O1-C2-O15-C16 6°; C2-O15-C16-C17 -151°; C18 on C19 equatorial; C16 on C24 equatorial,0.082